## Isomers (computed, isolated molecules, 298.15 K, ±0.9 kJ/mol)

### C14H15NO

| isomer | enthalpy above the lowest of these (kJ/mol) |
| --- | --- |
| CC[C@@H]1CC[C@@H](c2ccc(C#N)cc2)C1=O | 0.0 |
| CC[C@@H]1CC[C@H](c2ccc(C#N)cc2)C1=O | 2.9 |

### C5H8BrNO

| isomer | enthalpy above the lowest of these (kJ/mol) |
| --- | --- |
| CC(=O)NC/C=C\Br | 0.0 |
| CC(=O)NC/C=C/Br | 2.8 |